Computed bonds broken and formed (isolated molecules, 298.15 K, bond dissociation enthalpies in kcal/mol, from a machine-learned potential, ±0.5 kcal/mol)

CNC(=O)CC(=O)O + ClCl (chlorine) → CNC(=O)C(Cl)C(=O)O + Cl (hydrogen chloride); broken C-H in CNC(=O)CC(=O)O 92.7, Cl-Cl in ClCl (chlorine) 57.8; formed C-Cl in CNC(=O)C(Cl)C(=O)O 71.9, H-Cl in Cl (hydrogen chloride) 103.0; ΔH 150.5 - 174.9 = -24.4 kcal/mol

CCNC(=O)c1cccc(OC)c1 + O (water) → CO (methanol) + CNC(=O)c1cccc(OC)c1; broken C-C in CCNC(=O)c1cccc(OC)c1 83.2, O-H in O (water) 118.6; formed C-O in CO (methanol) 91.8, C-H in CNC(=O)c1cccc(OC)c1 93.2; ΔH 201.8 - 185.0 = 16.8 kcal/mol

Fc1cccc2ccccc12 (1-fluoronaphthalene) + C (methane) → Cc1ccc2cccc(F)c2c1 + [H][H] (hydrogen); broken C-H in Fc1cccc2ccccc12 (1-fluoronaphthalene) 113.0, C-H in C (methane) 104.7; formed C-C in Cc1ccc2cccc(F)c2c1 104.0, H-H in [H][H] (hydrogen) 104.1; ΔH 217.7 - 208.1 = 9.6 kcal/mol